Enthalpies of isomers of C14H23NOSi, computed (gas phase, 298.15 K, ±0.012 eV):

isomer: ΔH relative to the lowest isomer listed (eV)
CO/C(CCc1ccccc1)=N/C[Si](C)(C)C: 0.000
CO/C(CCc1ccccc1)=N\C[Si](C)(C)C: 0.175